**Calculated bonds broken and formed (isolated molecules, 298.15 K, bond dissociation enthalpies in kcal/mol, ±0.5 kcal/mol)**

O=CC(O)=CC(=O)CC(F)F + hydrogen fluoride (F) -> fluorine (FF) + O=CC(O)=CC(=O)CCF
Broken: F-C in O=CC(O)=CC(=O)CC(F)F 120.6, F-H in hydrogen fluoride (F) 136.3
Formed: F-F in fluorine (FF) 38.3, C-H in O=CC(O)=CC(=O)CCF 100.0
ΔH = 256.9 - 138.3 = 118.6 kcal/mol

NCCCCCO[N+](=O)[O-] + hydrogen fluoride (F) -> O=[N+]([O-])OCCCF + ethylamine (CCN)
Broken: C-C in NCCCCCO[N+](=O)[O-] 89.5, F-H in hydrogen fluoride (F) 136.3
Formed: C-F in O=[N+]([O-])OCCCF 113.2, C-H in ethylamine (CCN) 101.7
ΔH = 225.8 - 214.9 = 10.9 kcal/mol

CC(=O)OCCC(=O)O + hydrogen peroxide (OO) -> water (O) + CC(=O)OCC(O)C(=O)O
Broken: H-C in CC(=O)OCCC(=O)O 95.9, O-O in hydrogen peroxide (OO) 50.1
Formed: H-O in water (O) 118.6, C-O in CC(=O)OCC(O)C(=O)O 91.8
ΔH = 146.0 - 210.4 = -64.4 kcal/mol